## Tree of single atoms of C and O, C6O6, calculated

Start (Å):
O 0.03 0.05 0.06
C 0.04 1.23 -0.01
C -0.00 2.61 0.02
O 0.06 3.74 -0.04
C 0.10 4.97 -0.05
C 0.17 6.16 -0.06
O -2.62 2.60 0.01
C -1.28 2.15 -0.05
O 1.37 2.17 -0.05
C 2.71 2.68 0.05
O -1.82 4.83 0.06
O 1.76 4.77 0.08

Relaxed: C3O2, CO2 and 2 CO (carbon monoxide)
Energy released: 744 kcal/mol, ±2%